Geometry, computed (gas phase, Å, at the energy minimum)

**C=Cc1coc(S(C)(=O)=O)n1, C6H7NO3S**

Rotational constants (GHz): 2.181, 0.611, 0.528

18
C=Cc1coc(S(C)(=O)=O)n1 C6H7NO3S
C 1.932 0.900 -2.391
C 2.170 1.208 -1.114
C 1.306 0.801 -0.020
C 1.439 1.041 1.308
O 0.387 0.466 1.966
C -0.329 -0.093 0.978
S -1.815 -0.949 1.441
C -2.392 -1.484 -0.130
O -1.432 -2.082 2.220
O -2.717 0.022 1.972
N 0.138 0.055 -0.212
H 2.601 1.225 -3.173
H 1.064 0.320 -2.667
H 3.041 1.789 -0.842
H 2.160 1.559 1.911
H -1.655 -2.142 -0.578
H -3.314 -2.019 0.086
H -2.583 -0.616 -0.753

**C=C/C=C(/C(=O)CC)[C@@H]1CO1, C9H12O2**

Rotational constants (GHz): 1.405, 0.779, 0.521

23
C=C/C=C(/C(=O)CC)[C@@H]1CO1 C9H12O2
C -0.295 3.149 -1.840
C -0.126 2.497 -0.681
C -0.007 1.052 -0.644
C 0.181 0.272 0.441
C 0.368 -1.199 0.316
O 0.587 -1.856 1.318
C 0.292 -1.859 -1.047
C 0.459 -3.365 -0.968
C 0.261 0.759 1.844
C -0.914 0.733 2.713
O -0.419 1.968 2.185
H -0.376 4.225 -1.873
H -0.358 2.614 -2.779
H -0.076 3.040 0.251
H -0.060 0.565 -1.611
H -0.665 -1.597 -1.504
H 1.061 -1.416 -1.684
H -0.327 -3.812 -0.364
H 1.410 -3.627 -0.510
H 0.420 -3.801 -1.965
H 1.227 0.642 2.323
H -1.861 0.413 2.298
H -0.783 0.605 3.779

**NC(=O)[C@@H]1C[C@@H](S)CO1, C5H9NO2S**

Rotational constants (GHz): 2.782, 0.818, 0.732

18
NC(=O)[C@@H]1C[C@@H](S)CO1 C5H9NO2S
N 2.180 1.353 0.052
C 1.965 0.021 0.008
O 2.697 -0.776 -0.547
C 0.697 -0.452 0.715
C -0.223 -1.204 -0.241
C -1.114 -0.075 -0.746
S -2.645 -0.556 -1.565
C -1.302 0.746 0.520
O -0.060 0.653 1.223
H 1.576 1.924 0.615
H 3.048 1.710 -0.302
H 1.018 -1.072 1.552
H 0.330 -1.716 -1.022
H -0.826 -1.930 0.306
H -0.575 0.515 -1.490
H -3.141 -1.257 -0.538
H -1.521 1.794 0.327
H -2.102 0.321 1.133

**NC(=O)[C@@H]1C[C@H](S)CO1, C5H9NO2S**

Rotational constants (GHz): 2.032, 1.108, 0.990

18
NC(=O)[C@@H]1C[C@H](S)CO1 C5H9NO2S
N 1.225 -1.415 1.477
C 1.437 -1.112 0.175
O 2.531 -1.085 -0.353
C 0.186 -0.784 -0.628
C 0.221 0.631 -1.229
C -0.773 1.402 -0.358
S -0.032 2.169 1.112
C -1.773 0.306 -0.026
O -0.981 -0.858 0.194
H 0.282 -1.534 1.800
H 2.001 -1.750 2.018
H 0.127 -1.538 -1.415
H 1.223 1.048 -1.225
H -0.143 0.604 -2.255
H -1.237 2.227 -0.894
H 0.507 1.051 1.614
H -2.446 0.141 -0.875
H -2.354 0.496 0.871

**C#CCC(=O)[C@@H](O)CC(=O)O, C7H8O4**

Rotational constants (GHz): 1.478, 0.829, 0.713

19
C#CCC(=O)[C@@H](O)CC(=O)O C7H8O4
C 0.795 -1.830 -2.555
C 1.238 -1.132 -1.679
C 1.761 -0.299 -0.599
C 1.053 -0.494 0.730
O 1.668 -0.511 1.770
C -0.455 -0.714 0.753
O -0.909 -0.712 2.078
C -1.255 0.302 -0.052
C -0.977 1.704 0.413
O 0.120 2.125 0.681
O -2.083 2.461 0.469
H 0.417 -2.445 -3.333
H 2.819 -0.493 -0.437
H 1.652 0.757 -0.853
H -0.618 -1.697 0.294
H -0.114 -0.680 2.628
H -2.313 0.079 0.050
H -0.997 0.240 -1.111
H -1.801 3.340 0.755

**CN(C)c1nc(NN)ccc1N(C)c1cc(C(N)=O)n[nH]1, C12H18N8O**

Rotational constants (GHz): 0.620, 0.158, 0.149

39
CN(C)c1nc(NN)ccc1N(C)c1cc(C(N)=O)n[nH]1 C12H18N8O
C 3.037 -0.485 0.620
N 1.598 -0.709 0.584
C 1.220 -1.825 1.451
C 1.023 -0.719 -0.701
N 1.879 -0.634 -1.726
C 1.424 -0.590 -2.972
N 2.356 -0.451 -3.986
N 3.719 -0.698 -3.721
C 0.061 -0.659 -3.277
C -0.821 -0.722 -2.219
C -0.371 -0.738 -0.897
N -1.311 -0.776 0.175
C -2.539 -1.517 -0.059
C -1.489 0.365 0.951
C -2.629 0.906 1.514
C -2.153 2.025 2.223
C -2.970 2.978 3.013
N -2.265 3.989 3.572
O -4.174 2.839 3.139
N -0.837 2.174 2.116
N -0.452 1.151 1.328
H 3.599 -1.325 0.201
H 3.321 -0.352 1.662
H 3.293 0.408 0.059
H 1.546 -1.604 2.465
H 1.701 -2.753 1.123
H 0.144 -1.957 1.446
H 2.076 -0.851 -4.865
H 3.778 -1.345 -2.940
H 4.120 0.168 -3.386
H -0.286 -0.631 -4.300
H -1.884 -0.738 -2.414
H -2.298 -2.438 -0.582
H -2.988 -1.763 0.901
H -3.274 -0.954 -0.643
H -3.648 0.580 1.430
H -1.276 4.054 3.417
H -2.755 4.676 4.113
H 0.523 0.923 1.184